Enthalpies of isomers, calculated (gas phase, 298.15 K)

C18H31F3NPS (±1.4 kJ/mol)

| isomer | enthalpy above the lowest of these (kJ/mol) |
| --- | --- |
| CP(C)[C@@]1(C(F)(F)F)C[C@@H](C[C@@H]2CN[C@@H]3CCCCC[C@@H]23)CCS1 | 0 |
| CP(C)[C@@]1(C(F)(F)F)C[C@@H](C[C@H]2CN[C@H]3CCCCC[C@H]23)CCS1 | 3 |
| CP(C)[C@@]1(C(F)(F)F)C[C@@H](C[C@H]2CN[C@H]3CCCCC[C@@H]23)CCS1 | 12 |

C12H13BrO (±1 kJ/mol)

| isomer | enthalpy above the lowest of these (kJ/mol) |
| --- | --- |
| C=C(CO/C=C\Br)Cc1ccccc1 | 0 |
| C=C(CO/C=C/Br)Cc1ccccc1 | 4 |

C12H13ClO (±3 kJ/mol)

| isomer | enthalpy above the lowest of these (kJ/mol) |
| --- | --- |
| O[C@@H]1CCC=C[C@H]1c1ccc(Cl)cc1 | 0 |
| Cl[C@@H]1C=CCC[C@H]1Oc1ccccc1 | 28 |

C10H14O3 (±1 kJ/mol)

| isomer | enthalpy above the lowest of these (kJ/mol) |
| --- | --- |
| C=C[C@@H]1C[C@@H](C(=O)OC)CCC1=O | 0 |
| C=C[C@@H]1C[C@H](C(=O)OC)CCC1=O | 1 |